Calculated positions (Å), a relaxed molecule. Atoms in no particular order

atom x y z
H1 1.84 3.78 1.31
C2 -0.19 -0.14 0.06
C3 -2.10 -1.50 0.52
H4 -2.92 -1.80 1.16
N5 -1.97 -2.18 -0.63
C6 2.39 2.87 1.07
C7 -1.24 -0.49 0.91
H8 -1.56 -3.15 -2.60
C9 -0.97 -1.84 -1.42
H10 3.08 3.09 0.26
C11 1.48 1.80 0.71
C12 -0.05 -0.83 -1.14
O13 -0.84 -2.51 -2.58
H14 0.74 -0.61 -1.84
C15 0.72 0.91 0.41
H16 -1.38 0.02 1.85
H17 2.98 2.59 1.95

Bonds of each atom but hydrogen, with their lengths:
C2: C7 1.40, C12 1.39, C15 1.43
C3: H4 1.08, N5 1.34, C7 1.38
N5: C3 1.34, C9 1.32
C6: H1 1.09, H10 1.09, C11 1.45, H17 1.10
C7: C2 1.40, C3 1.38, H16 1.08
C9: N5 1.32, C12 1.39, O13 1.35
C11: C6 1.45, C15 1.21
C12: C2 1.39, C9 1.39, H14 1.08
O13: H8 0.96, C9 1.35
C15: C2 1.43, C11 1.21

Triple bond: C11#C15
Aromatic bonds: C2:C7, C2:C12, C3:N5, C3:C7, N5:C9, C9:C12

SMILES: CC#Cc1ccnc(O)c1

Atoms in the order of the SMILES: C6, C11, C15, C2, C7, C3, N5, C9, O13, C12